**Conformers (calculated, isolated molecules, atoms numbered as in the SMILES, hydrogens last, from a machine-learned potential, ±0.4 kJ/mol)**

CC(=O)Nc1ncc(C#Cc2ccc(SCN)nc2[N+](=O)[O-])s1:

conformer,shape,energy above the lowest (kJ/mol)
1,C1-C2-N4-C5 -179°; C2-N4-C5-N6 180°; C13-C14-S15-C16 180°; C14-S15-C16-N17 68°; S15-C16-N17-H33 -69°,0.00
2,C1-C2-N4-C5 -178°; C2-N4-C5-N6 179°; C13-C14-S15-C16 180°; C14-S15-C16-N17 -70°; S15-C16-N17-H33 -156°,11.90
3,C1-C2-N4-C5 -177°; C2-N4-C5-N6 179°; C13-C14-S15-C16 -174°; C14-S15-C16-N17 -76°; S15-C16-N17-H33 83°,13.54
4,C1-C2-N4-C5 177°; C2-N4-C5-N6 -179°; C13-C14-S15-C16 -178°; C14-S15-C16-N17 179°; S15-C16-N17-H33 61°,18.43
5,C1-C2-N4-C5 0°; C2-N4-C5-N6 7°; C13-C14-S15-C16 -180°; C14-S15-C16-N17 68°; S15-C16-N17-H33 54°,21.15

CC(=O)Nc1ncc(C(C)(C)C)nn1:

conformer,shape,energy above the lowest (kJ/mol)
1,C1-C2-N4-C5 0°; C2-N4-C5-N6 -179°; C7-C8-C9-C10 0°,0.00
2,C1-C2-N4-C5 0°; C2-N4-C5-N6 0°; C7-C8-C9-C10 0°,0.44
3,C1-C2-N4-C5 -176°; C2-N4-C5-N6 -8°; C7-C8-C9-C10 1°,13.20
4,C1-C2-N4-C5 -179°; C2-N4-C5-N6 -162°; C7-C8-C9-C10 177°,20.20

CC(=O)Nc1ncc(CCc2ccccn2)o1:

conformer,shape,energy above the lowest (kJ/mol)
1,C1-C2-N4-C5 0°; C2-N4-C5-N6 -3°; C7-C8-C9-C10 114°; C8-C9-C10-C11 -59°; C9-C10-C11-C12 113°,0.00
2,C1-C2-N4-C5 0°; C2-N4-C5-N6 0°; C7-C8-C9-C10 -117°; C8-C9-C10-C11 178°; C9-C10-C11-C12 110°,3.67
3,C1-C2-N4-C5 -2°; C2-N4-C5-N6 0°; C7-C8-C9-C10 -111°; C8-C9-C10-C11 57°; C9-C10-C11-C12 86°,4.55

CC(=O)Nc1ncc(CN)[nH]1:

conformer,shape,energy above the lowest (kJ/mol)
1,C1-C2-N4-C5 -180°; C2-N4-C5-N6 -179°; C7-C8-C9-N10 134°; C8-C9-N10-H19 176°; hydrogen bond N11-H···O3 2.10 Å,0.00
2,C1-C2-N4-C5 -179°; C2-N4-C5-N6 180°; C7-C8-C9-N10 108°; C8-C9-N10-H19 64°; hydrogen bond N11-H···O3 2.04 Å,3.72
3,C1-C2-N4-C5 179°; C2-N4-C5-N6 -179°; C7-C8-C9-N10 -103°; C8-C9-N10-H19 -171°; hydrogen bond N11-H···O3 2.04 Å,10.09
4,C1-C2-N4-C5 15°; C2-N4-C5-N6 63°; C7-C8-C9-N10 140°; C8-C9-N10-H19 173°,27.61
5,C1-C2-N4-C5 0°; C2-N4-C5-N6 0°; C7-C8-C9-N10 141°; C8-C9-N10-H19 171°,27.71